Heats of reaction, calculated (gas phase, 298.15 K, ±5 kJ/mol):

| reaction | type | reaction enthalpy (kJ/mol) |
| --- | --- | --- |
| O=C(OCC#COC(F)(F)F)c1nc2ccncc2s1 + ClCl → O=C(OCC#COC(F)(F)F)c1nc2cc(Cl)ncc2s1 + Cl | chlorination of the aromatic ring | -123.0 |
| O=C(OCC#COC(F)(F)F)c1nc2ccncc2s1 + O[N+](=O)[O-] → O=C(OCC#COC(F)(F)F)c1nc2ccnc([N+](=O)[O-])c2s1 + O | nitration of the aromatic ring with nitric acid | -119.0 |